Computed bonds broken and formed (gas phase, 298.15 K, bond dissociation enthalpies in kcal/mol, ±0.5 kcal/mol):

O=C(O)CCCCC[N+](=O)[O-] + Cl (hydrogen chloride) -> O=C(O)CCCCCCl + O=[NH+][O-]
Broken: C-N in O=C(O)CCCCC[N+](=O)[O-] 62.7, Cl-H in Cl (hydrogen chloride) 103.0
Formed: C-Cl in O=C(O)CCCCCCl 85.0, N-H in O=[NH+][O-] 70.4
ΔH = 165.7 - 155.4 = 10.3 kcal/mol